Reaction energies (computed, gas phase, 298.15 K, from a machine-learned potential, ±3 kJ/mol):

reaction: type | ΔH (kJ/mol) | ΔG (kJ/mol)
propene (C=CC) + C=COCc1ccc(Cl)cc1 = C=COC(C=C)c1ccc(Cl)cc1 + methane (C): reverse of the exchange of groups with methane | -21 | -9
C=COC(Cl)(C=C)c1ccc(Cl)cc1 + hydrogen chloride (Cl) = C=COC(C=C)c1ccc(Cl)cc1 + chlorine (ClCl): reverse of the chlorination of a saturated carbon | 125 | 123
C=CC(OC1CC=CCC1)c1ccc(Cl)cc1 = C=COC(C=C)c1ccc(Cl)cc1 + 1,3-butadiene (C=CC=C): reverse of the Diels-Alder reaction with 1,3-butadiene | 160 | 99
C=CC(OCC)c1ccc(Cl)cc1 = C=COC(C=C)c1ccc(Cl)cc1 + hydrogen ([H][H]): reverse of the hydrogenation of the C=C bond | 116 | 83
ethylene (C=C) + C=COC(C)c1ccc(Cl)cc1 = C=COC(C=C)c1ccc(Cl)cc1 + methane (C): reverse of the exchange of groups with methane | -13 | -9
C=COC(c1ccc(Cl)cc1)C(C)O = C=COC(C=C)c1ccc(Cl)cc1 + water (O): reverse of the addition of water to the C=C bond | 61 | 13
C=CC(OCCCl)c1ccc(Cl)cc1 = C=COC(C=C)c1ccc(Cl)cc1 + hydrogen chloride (Cl): reverse of the addition of hydrogen chloride to the C=C bond | 46 | 4
C=CC(OC(C)Br)c1ccc(Cl)cc1 = C=COC(C=C)c1ccc(Cl)cc1 + hydrogen bromide (Br): reverse of the addition of hydrogen bromide to the C=C bond | 86 | 40
COC(=O)c1cc(Cl)c(N(C)C)cc1[N+](=O)[O-] + water (O) = COC(=O)c1ccc(N(C)C)c(Cl)c1 + nitric acid (O[N+](=O)[O-]): reverse of the nitration of the aromatic ring with nitric acid | 97 | 91
COC(=O)c1cc(Cl)c(N(C)C)c(Cl)c1 + hydrogen chloride (Cl) = COC(=O)c1ccc(N(C)C)c(Cl)c1 + chlorine (ClCl): reverse of the chlorination of the aromatic ring | 99 | 100
COC(=O)c1cc(Cl)c(N(C)C)cc1Cl + hydrogen chloride (Cl) = COC(=O)c1ccc(N(C)C)c(Cl)c1 + chlorine (ClCl): reverse of the chlorination of the aromatic ring | 100 | 97
methyl formate (COC=O) + Cc1ccc(N(C)C)c(Cl)c1 = COC(=O)c1ccc(N(C)C)c(Cl)c1 + methane (C): reverse of the exchange of groups with methane | -44 | -31
CN(C)c1ccc(C(=O)O)cc1Cl + methanol (CO) = COC(=O)c1ccc(N(C)C)c(Cl)c1 + water (O): reverse of the hydrolysis of the C(=O)-O bond | -21 | -16
COC(=O)c1ccc(N(C)CCl)c(Cl)c1 + hydrogen chloride (Cl) = COC(=O)c1ccc(N(C)C)c(Cl)c1 + chlorine (ClCl): reverse of the chlorination of a saturated carbon | 139 | 136
CN(C)c1ccc(C(=O)OCCl)cc1Cl + hydrogen chloride (Cl) = COC(=O)c1ccc(N(C)C)c(Cl)c1 + chlorine (ClCl): reverse of the chlorination of a saturated carbon | 112 | 110
COC(=O)c1ccc(N(C)C)c(Cl)c1[N+](=O)[O-] + water (O) = COC(=O)c1ccc(N(C)C)c(Cl)c1 + nitric acid (O[N+](=O)[O-]): reverse of the nitration of the aromatic ring with nitric acid | 85 | 79
O=[N+]([O-])c1cccc(S)c1S + water (O) = Sc1ccccc1S + nitric acid (O[N+](=O)[O-]): reverse of the nitration of the aromatic ring with nitric acid | 110 | 103
O=[N+]([O-])c1ccc(S)c(S)c1 + water (O) = Sc1ccccc1S + nitric acid (O[N+](=O)[O-]): reverse of the nitration of the aromatic ring with nitric acid | 124 | 120
Sc1ccc(Cl)cc1S + hydrogen chloride (Cl) = Sc1ccccc1S + chlorine (ClCl): reverse of the chlorination of the aromatic ring | 120 | 120
Sc1cccc(Cl)c1S + hydrogen chloride (Cl) = Sc1ccccc1S + chlorine (ClCl): reverse of the chlorination of the aromatic ring | 120 | 118
Cc1ccc([N+](=O)[O-])c2ccccc12 + water (O) = 1-methylnaphthalene (Cc1cccc2ccccc12) + nitric acid (O[N+](=O)[O-]): reverse of the nitration of the aromatic ring with nitric acid | 114 | 108
1-chloromethylnaphthalene (ClCc1cccc2ccccc12) + hydrogen chloride (Cl) = 1-methylnaphthalene (Cc1cccc2ccccc12) + chlorine (ClCl): reverse of the chlorination of a saturated carbon | 113 | 111
Cc1cccc2ccc(Cl)cc12 + hydrogen chloride (Cl) = 1-methylnaphthalene (Cc1cccc2ccccc12) + chlorine (ClCl): reverse of the chlorination of the aromatic ring | 124 | 122
Cc1ccc(Cl)c2ccccc12 + hydrogen chloride (Cl) = 1-methylnaphthalene (Cc1cccc2ccccc12) + chlorine (ClCl): reverse of the chlorination of the aromatic ring | 122 | 120
Cc1cccc2cccc([N+](=O)[O-])c12 + water (O) = 1-methylnaphthalene (Cc1cccc2ccccc12) + nitric acid (O[N+](=O)[O-]): reverse of the nitration of the aromatic ring with nitric acid | 96 | 91
CCCC1CCCCC1C=O = O=CC1CCCCC1C1CC1 + hydrogen ([H][H]): reverse of the opening of the three-membered ring with hydrogen | 146 | 116
OC(O)C1CCCCC1C1CC1 = O=CC1CCCCC1C1CC1 + water (O): reverse of the hydration of the carbonyl group | 30 | -22
CN=CC1CCCCC1C1CC1 + water (O) = O=CC1CCCCC1C1CC1 + methylamine (CN): reverse of the imine formation with methylamine | 21 | 15
ON=CC1CCCCC1C1CC1 + water (O) = O=CC1CCCCC1C1CC1 + hydroxylamine (NO): reverse of the oxime formation | 55 | 49
N#CC(O)C1CCCCC1C1CC1 = O=CC1CCCCC1C1CC1 + hydrogen cyanide (C#N): reverse of the addition of hydrogen cyanide to the carbonyl group | 59 | 11
COC(O)C1CCCCC1C1CC1 = O=CC1CCCCC1C1CC1 + methanol (CO): reverse of the addition of methanol to the carbonyl group | 39 | -17
OCC1CCCCC1C1CC1 = O=CC1CCCCC1C1CC1 + hydrogen ([H][H]): reverse of the hydrogenation of the C=O bond | 70 | 30
formaldehyde (C=O) + CC1CCCCC1C1CC1 = O=CC1CCCCC1C1CC1 + methane (C): reverse of the exchange of groups with methane | -45 | -41
Cc1ccc(C2CC(O)(Br)C2Br)cc1 = Cc1ccc(C2C=C(O)C2)cc1 + bromine (BrBr): reverse of the addition of bromine to the C=C bond | 140 | 90
Cc1ccc(C2C=C(O)C2)cc1Cl + hydrogen chloride (Cl) = Cc1ccc(C2C=C(O)C2)cc1 + chlorine (ClCl): reverse of the chlorination of the aromatic ring | 128 | 124
Cc1ccc(C2C=C(O)C2)c(Cl)c1 + hydrogen chloride (Cl) = Cc1ccc(C2C=C(O)C2)cc1 + chlorine (ClCl): reverse of the chlorination of the aromatic ring | 127 | 124
Cc1ccc(C2(Cl)C=C(O)C2)cc1 + hydrogen chloride (Cl) = Cc1ccc(C2C=C(O)C2)cc1 + chlorine (ClCl): reverse of the chlorination of a saturated carbon | 131 | 127
Cc1ccc(C2CC(O)C2)cc1 = Cc1ccc(C2C=C(O)C2)cc1 + hydrogen ([H][H]): reverse of the hydrogenation of the C=C bond | 116 | 79
Cc1ccc(C2CC(O)C2Cl)cc1 = Cc1ccc(C2C=C(O)C2)cc1 + hydrogen chloride (Cl): reverse of the addition of hydrogen chloride to the C=C bond | 68 | 23
Cc1ccc(C2CC(O)C2Br)cc1 = Cc1ccc(C2C=C(O)C2)cc1 + hydrogen bromide (Br): reverse of the addition of hydrogen bromide to the C=C bond | 76 | 31
Cc1ccc(C2CC(O)(O)C2)cc1 = Cc1ccc(C2C=C(O)C2)cc1 + water (O): reverse of the addition of water to the C=C bond | 81 | 32